**Electron affinities of radicals, calculated (isolated molecules, 298.15 K, from a machine-learned potential, ±0.5 kcal/mol)**

radical	anion	electron affinity (kcal/mol)
CCC(Br)CC([O])=O	CCC(Br)CC(=O)[O-]	88.2